**Torsional energies of CC[C@@H](Br)CF (calculated, isolated molecules, the rest relaxed at each angle, atoms numbered as in the SMILES, hydrogens last, from a machine-learned potential, ±0.004 eV)**

C1-C2-C3-Br4 angle (degrees)	energy (eV)
-150	0.172
-120	0.249
-90	0.090
-60	0.022
-30	0.128
0	0.233
30	0.127
60	0.000
90	0.055
120	0.148
150	0.088
180	0.067